Conformers, computed (isolated molecules, atoms numbered as in the SMILES, hydrogens last, from a machine-learned potential, ±0.1 kcal/mol)

CS(=O)(=O)[C@H](NN)N[C@]12SCC[C@@H]1C[C@@H]1CCO[C@H]12

conformer,shape,energy above the lowest (kcal/mol)
1,C1-S2-C5-N6 -60°; S2-C5-N6-N7 -84°; C5-N6-N7-H25 83°; S2-C5-N8-C9 -130°; C5-N8-C9-S10 -70°; hydrogen bond N7-H···N8 2.26 Å,0.00
2,C1-S2-C5-N6 -38°; S2-C5-N6-N7 126°; C5-N6-N7-H25 -158°; S2-C5-N8-C9 175°; C5-N8-C9-S10 -83°; hydrogen bond N8-H···O4 2.27 Å,2.08
3,C1-S2-C5-N6 -153°; S2-C5-N6-N7 163°; C5-N6-N7-H25 77°; S2-C5-N8-C9 -78°; C5-N8-C9-S10 -51°; hydrogen bond N6-H···O3 2.22 Å,3.40
4,C1-S2-C5-N6 -71°; S2-C5-N6-N7 -76°; C5-N6-N7-H25 -158°; S2-C5-N8-C9 -128°; C5-N8-C9-S10 -67°; hydrogen bond N7-H···O3 2.26 Å,4.02
5,C1-S2-C5-N6 -45°; S2-C5-N6-N7 -180°; C5-N6-N7-H25 -84°; S2-C5-N8-C9 -102°; C5-N8-C9-S10 178°,5.79

CC(C)(C)c1ccccc1/C=N\O

conformer,shape,energy above the lowest (kcal/mol)
1,C1-C2-C5-C6 -115°; C9-C10-C11-N12 -63°; C11-N12-O13-H28 -178°,0.00
2,C1-C2-C5-C6 -112°; C9-C10-C11-N12 -58°; C11-N12-O13-H28 -178°,0.01

O/C=C/[C@H](O)S

conformer,shape,energy above the lowest (kcal/mol)
1,H7-O1-C2-C3 0°; C2-C3-C4-O5 5°; C3-C4-O5-H11 -167°; C3-C4-S6-H12 53°,0.00
2,H7-O1-C2-C3 -1°; C2-C3-C4-O5 -3°; C3-C4-O5-H11 -74°; C3-C4-S6-H12 -169°,0.29
3,H7-O1-C2-C3 -1°; C2-C3-C4-O5 -116°; C3-C4-O5-H11 -68°; C3-C4-S6-H12 177°,0.64
4,H7-O1-C2-C3 178°; C2-C3-C4-O5 5°; C3-C4-O5-H11 -166°; C3-C4-S6-H12 52°,0.71
5,H7-O1-C2-C3 179°; C2-C3-C4-O5 -3°; C3-C4-O5-H11 -77°; C3-C4-S6-H12 -169°,1.21